Computed geometry (gas phase, Å, at the energy minimum):

COC(=O)c1nc(O[C@@H]2C[C@](F)(C(F)(F)F)C2)nnc1S, C10H9F4N3O3S:

Rotational constants (GHz): 0.624, 0.108, 0.098

30
C10H9F4N3O3S
F -2.031 2.114 -3.855
H 0.495 1.636 -3.779
C 0.269 0.466 0.430
C 0.838 -0.224 2.481
N -0.910 1.350 2.166
C 1.684 -1.062 3.392
N 1.056 -0.300 1.186
F -3.495 -0.137 -4.313
F -1.781 0.051 -5.608
H -1.500 1.671 4.443
C -0.326 1.174 -1.721
O 2.570 -1.797 2.739
H -0.245 2.221 -1.440
O 1.545 -1.044 4.591
H -1.904 -0.329 -1.642
C -0.058 0.899 -3.206
C -1.785 0.720 -1.909
C -1.577 0.889 -3.420
C -0.170 0.621 3.001
C 3.391 -2.615 3.586
O 0.500 0.377 -0.882
H 2.771 -3.296 4.161
H 0.367 -0.094 -3.339
S -0.529 0.783 4.708
H -2.569 1.323 -1.464
F -1.759 -1.375 -3.990
H 4.044 -3.157 2.913
C -2.164 -0.152 -4.349
H 3.965 -1.990 4.265
N -0.693 1.274 0.857

COC(=O)c1nc(O[C@@H]2C[C@@](F)(C(F)(F)F)C2)nnc1S, C10H9F4N3O3S:

Rotational constants (GHz): 0.682, 0.107, 0.096

30
C10H9F4N3O3S
H -0.484 -2.571 0.458
C 2.902 2.869 -3.981
H -1.974 -2.080 1.315
H 2.782 3.947 -3.919
C -0.112 -0.882 1.780
C 0.832 2.483 -3.014
H 2.578 2.527 -4.961
C 0.771 -1.730 2.702
H 1.682 -2.028 2.189
F -2.177 -3.846 3.528
C 0.055 1.791 -1.934
O 0.300 3.191 -3.834
S -2.312 2.868 -2.975
O 0.655 -0.243 0.765
N -1.354 0.524 -0.028
F -1.724 -1.808 4.076
C -1.183 -2.996 3.772
H -0.728 -0.152 2.296
F 0.249 -4.106 2.329
F -0.525 -3.429 4.845
C -0.893 -2.144 1.372
H -3.441 2.509 -2.346
N -2.019 1.260 -0.912
H 3.927 2.580 -3.789
C -0.032 0.473 -0.128
H 0.997 -1.353 3.695
C -1.353 1.910 -1.866
N 0.717 1.069 -1.056
C -0.263 -2.858 2.575
O 2.130 2.226 -2.956

NS(=O)(=O)[C@](O)(c1ccccc1)c1cncc(OC(F)(F)F)n1, C12H10F3N3O4S:

Rotational constants (GHz): 0.348, 0.197, 0.181

33
C12H10F3N3O4S
C -2.170 0.589 -1.757
C 2.704 -2.309 1.601
H 4.200 -2.681 0.106
N -3.585 -0.887 -0.588
C 0.864 -0.883 0.944
H 0.948 -0.174 -1.087
O 0.662 1.467 3.003
C -0.423 -0.161 1.323
F -0.596 2.924 -2.204
H -0.508 -0.337 3.237
O -2.023 1.345 -2.897
H 3.055 -1.310 -1.613
C 3.270 -2.181 0.339
C -3.356 -0.137 -1.654
C -0.856 1.999 -3.124
O -1.270 2.336 1.687
F 0.186 1.173 -3.177
H 0.547 2.326 -0.230
N 0.970 2.233 0.685
F -0.975 2.597 -4.291
S -0.053 1.602 1.769
H -4.102 -0.097 -2.436
H -2.835 -1.501 1.244
H 1.874 1.783 0.676
H 3.188 -2.911 2.356
C 1.508 -1.666 1.902
C 1.435 -0.764 -0.326
H 1.074 -1.788 2.882
C 2.630 -1.410 -0.624
O -1.007 -0.683 2.485
C -2.646 -0.903 0.367
N -1.238 0.583 -0.841
C -1.475 -0.172 0.242

Cc1cc(F)cc(B(O)OC(C)(C)C)c1, C11H16BFO2:

Rotational constants (GHz): 1.078, 0.303, 0.250

31
C11H16BFO2
H -1.097 -0.723 -3.279
H -3.437 1.300 -2.941
C -0.592 -1.027 1.560
C 1.970 -1.278 2.680
H 2.644 -0.182 0.991
C 0.863 -1.824 3.328
C -2.981 0.843 -2.064
C -0.387 -1.687 2.755
C -0.879 0.344 -3.311
H -3.400 1.305 -1.171
H 3.324 -1.334 4.350
H -0.048 2.659 -2.085
H 0.199 0.484 -3.351
H -1.524 2.968 -1.153
C 1.771 -0.607 1.475
F -1.444 -2.219 3.394
O 1.302 0.829 -1.189
O -1.007 0.389 -0.888
C -1.125 2.512 -2.059
H 2.155 0.683 -0.780
H 0.963 -2.348 4.269
H 4.029 -0.692 2.865
C 0.505 -0.469 0.896
C 3.345 -1.437 3.266
H 3.751 -2.422 3.035
H -1.587 -0.940 1.150
H -1.319 0.758 -4.217
C -1.474 1.032 -2.092
B 0.273 0.290 -0.462
H -3.226 -0.218 -2.052
H -1.567 3.012 -2.920

COC(=O)COC(=O)OCS, C5H8O5S:

Rotational constants (GHz): 1.597, 0.583, 0.476

19
C5H8O5S
C 1.646 -0.292 -1.098
C -2.850 -0.168 1.267
H 2.043 2.184 -0.334
H 2.291 1.660 1.356
H -3.414 -0.006 0.355
O -0.112 -1.747 -0.165
H -1.889 1.904 0.769
O 2.310 0.135 -2.005
H -3.467 -0.638 2.024
H 0.231 -1.422 -2.190
O -1.279 0.061 -0.847
C -1.082 -0.837 -0.070
H 1.417 -2.395 -1.293
S -2.293 1.401 1.940
C 2.408 1.391 0.313
O -1.796 -1.104 1.020
H 3.447 1.184 0.078
C 0.774 -1.520 -1.254
O 1.614 0.211 0.133